## Vibrations (computed, isolated molecules, harmonic)

### COc1ccc(/C=C(/C)c2ccc(N)cc2)cc1, C16H17NO

Vibrational wavenumbers, cm⁻¹: 26, 31, 46, 77, 97, 118, 155, 186, 194, 225, 257, 267, 278, 293, 320, 376, 402, 414, 420, 426, 468, 502, 524, 540, 583, 599, 630, 644, 654, 701, 734, 745, 787, 824, 829, 833, 840, 849, 861, 884, 954, 959, 974, 976, 1020, 1030, 1033, 1064, 1084, 1094, 1099, 1130, 1145, 1183, 1196, 1200, 1212, 1233, 1249, 1288, 1305, 1314, 1334, 1340, 1355, 1398, 1415, 1446, 1461, 1480, 1486, 1497, 1506, 1518, 1551, 1558, 1619, 1623, 1656, 1661, 1673, 1692, 3021, 3028, 3088, 3088, 3122, 3133, 3156, 3169, 3169, 3173, 3188, 3192, 3193, 3205, 3219, 3565, 3667
Zero-point energy: 766 kJ/mol
Entropy at 298.15 K (vibrations below 60 cm^-1 counted as 60): 542.9 J/(mol K)
Rotational constants (GHz): 0.596, 0.260, 0.195

### COc1ccc(/C=C(\C)c2ccc(N)cc2)cc1, C16H17NO

Vibrational wavenumbers, cm⁻¹: 29, 34, 51, 80, 84, 117, 154, 192, 220, 237, 263, 273, 276, 299, 339, 370, 402, 416, 427, 449, 455, 495, 531, 538, 551, 593, 635, 645, 652, 723, 739, 752, 789, 825, 827, 834, 840, 850, 858, 895, 954, 958, 973, 977, 990, 1031, 1031, 1058, 1084, 1089, 1098, 1128, 1148, 1183, 1196, 1203, 1213, 1228, 1286, 1295, 1308, 1313, 1336, 1343, 1358, 1378, 1415, 1445, 1466, 1480, 1499, 1500, 1506, 1518, 1551, 1558, 1619, 1625, 1655, 1661, 1673, 1685, 3020, 3028, 3088, 3093, 3135, 3147, 3157, 3170, 3170, 3175, 3192, 3194, 3197, 3206, 3219, 3565, 3667
Zero-point energy: 767 kJ/mol
Entropy at 298.15 K (vibrations below 60 cm^-1 counted as 60): 541.3 J/(mol K)
Rotational constants (GHz): 1.784, 0.136, 0.129

### Cc1ccnc(OC(=O)[C@@H]2CCC[C@@]3(Br)CNC[C@@H]23)c1C, C16H21BrN2O2

Vibrational wavenumbers, cm⁻¹: 16, 26, 38, 55, 68, 87, 105, 127, 134, 153, 159, 165, 198, 219, 234, 266, 302, 308, 319, 332, 350, 362, 418, 436, 473, 507, 519, 524, 573, 591, 598, 654, 693, 709, 715, 749, 802, 809, 831, 840, 847, 872, 895, 900, 921, 930, 939, 975, 983, 1002, 1010, 1022, 1044, 1054, 1072, 1078, 1086, 1103, 1116, 1119, 1133, 1150, 1176, 1184, 1208, 1219, 1222, 1259, 1266, 1279, 1286, 1293, 1297, 1305, 1326, 1336, 1347, 1370, 1377, 1384, 1389, 1410, 1414, 1420, 1442, 1468, 1486, 1489, 1492, 1496, 1501, 1504, 1507, 1509, 1517, 1523, 1616, 1653, 1805, 3021, 3030, 3040, 3041, 3043, 3044, 3045, 3049, 3087, 3092, 3096, 3102, 3106, 3107, 3115, 3117, 3135, 3139, 3181, 3199, 3564
Zero-point energy: 926 kJ/mol
Entropy at 298.15 K (vibrations below 60 cm^-1 counted as 60): 616.4 J/(mol K)
Rotational constants (GHz): 0.632, 0.111, 0.103